Bond lengths and angles (computed, gas phase, atoms numbered as in the SMILES, hydrogens last)

**CS(=O)(=O)c1ncc(C2CC2)cn1**

bond: length (Å)
C1-S2: 1.762
S2=O3: 1.430
S2=O4: 1.431
S2-C5: 1.797
C5:N6: 1.325
N6:C7: 1.337
C7:C8: 1.390
C8-C9: 1.485
C9-C10: 1.503
C10-C11: 1.502
C8:C12: 1.394
C12:N13: 1.332
N13:C5: 1.325
C11-C9: 1.505

angle: value (degrees)
C1-S2-O3: 108.5
C1-S2-O4: 108.6
C1-S2-C5: 103.5
O3-S2-O4: 120.5
O3-S2-C5: 107.3
O4-S2-C5: 107.3
S2-C5-N6: 117.7
S2-C5-N13: 113.8
N6-C5-N13: 128.5
C5-N6-C7: 115.0
N6-C7-C8: 122.8
C7-C8-C9: 121.9
C7-C8-C12: 115.7
C9-C8-C12: 122.5

**CS(=O)(=O)c1ncc(CN)cn1**

bond: length (Å)
C1-S2: 1.762
S2=O3: 1.431
S2=O4: 1.431
S2-C5: 1.798
C5:N6: 1.323
N6:C7: 1.334
C7:C8: 1.390
C8-C9: 1.503
C9-N10: 1.460
C8:C11: 1.391
C11:N12: 1.336
N12:C5: 1.326

angle: value (degrees)
C1-S2-O3: 108.5
C1-S2-O4: 108.6
C1-S2-C5: 103.4
O3-S2-O4: 120.4
O3-S2-C5: 107.2
O4-S2-C5: 107.4
S2-C5-N6: 113.9
S2-C5-N12: 117.6
N6-C5-N12: 128.5
C5-N6-C7: 115.0
N6-C7-C8: 122.8
C7-C8-C9: 122.4
C7-C8-C11: 116.0
C9-C8-C11: 121.6

**CS(=O)(=O)c1ncc(S)cn1**

bond: length (Å)
C1-S2: 1.762
S2=O3: 1.430
S2=O4: 1.431
S2-C5: 1.796
C5:N6: 1.324
N6:C7: 1.335
C7:C8: 1.392
C8-S9: 1.754
C8:C10: 1.397
C10:N11: 1.327
N11:C5: 1.326

angle: value (degrees)
C1-S2-O3: 108.6
C1-S2-O4: 108.6
C1-S2-C5: 103.4
O3-S2-O4: 120.5
O3-S2-C5: 107.4
O4-S2-C5: 107.1
S2-C5-N6: 117.9
S2-C5-N11: 114.1
N6-C5-N11: 128.0
C5-N6-C7: 115.7
N6-C7-C8: 122.1
C7-C8-S9: 119.7
C7-C8-C10: 116.3
S9-C8-C10: 124.0

**CSc1cnc(C(C)C)nc1**

bond: length (Å)
C1-S2: 1.796
S2-C3: 1.753
C3:C4: 1.389
C4:N5: 1.337
N5:C6: 1.333
C6-C7: 1.505
C7-C8: 1.525
C7-C9: 1.528
C6:N10: 1.342
N10:C11: 1.324
C11:C3: 1.398

angle: value (degrees)
C1-S2-C3: 102.0
S2-C3-C4: 126.2
S2-C3-C11: 118.3
C4-C3-C11: 115.5
C3-C4-N5: 122.4
C4-N5-C6: 117.2
N5-C6-C7: 117.9
N5-C6-N10: 125.0
C7-C6-N10: 117.1
C6-C7-C8: 111.3
C6-C7-C9: 109.6
C8-C7-C9: 110.8
C6-N10-C11: 117.1
N10-C11-C3: 122.8

**CSc1cnc(C(F)(F)F)nc1**

bond: length (Å)
C1-S2: 1.797
S2-C3: 1.748
C3:C4: 1.392
C4:N5: 1.336
N5:C6: 1.321
C6-C7: 1.518
C7-F8: 1.338
C7-F9: 1.332
C7-F10: 1.326
C6:N11: 1.332
N11:C12: 1.325
C12:C3: 1.401

angle: value (degrees)
C1-S2-C3: 102.0
S2-C3-C4: 125.9
S2-C3-C12: 118.3
C4-C3-C12: 115.8
C3-C4-N5: 122.2
C4-N5-C6: 116.1
N5-C6-C7: 117.3
N5-C6-N11: 127.5
C7-C6-N11: 115.2
C6-C7-F8: 110.3
C6-C7-F9: 111.1
C6-C7-F10: 111.9
F8-C7-F9: 107.6
F8-C7-F10: 107.8